Conformers, computed (isolated molecules, atoms numbered as in the SMILES, hydrogens last, ±0.1 kcal/mol):

**CCC(=O)CC(=O)c1ccc(Cl)cc1**

{"conformer": "1", "shape": "C1-C2-C3-O4 -9°; C2-C3-C5-C6 -79°; C3-C5-C6-O7 94°; C5-C6-C8-C9 -171°", "delta_e_kcal_per_mol": 0.00}
{"conformer": "2", "shape": "C1-C2-C3-O4 -68°; C2-C3-C5-C6 -59°; C3-C5-C6-O7 100°; C5-C6-C8-C9 6°", "delta_e_kcal_per_mol": 1.05}

**CC(=O)N[C@H]1CN(C2CC2)CCO1**

{"conformer": "1", "shape": "C1-C2-N4-C5 179°; C2-N4-C5-C6 148°; C6-N7-C8-C9 153°; N4 on C5 axial; C8 on N7 equatorial", "delta_e_kcal_per_mol": 0.00}
{"conformer": "2", "shape": "C1-C2-N4-C5 -14°; C2-N4-C5-C6 170°; C6-N7-C8-C9 154°; N4 on C5 axial; C8 on N7 equatorial", "delta_e_kcal_per_mol": 0.05}
{"conformer": "3", "shape": "C1-C2-N4-C5 -178°; C2-N4-C5-C6 146°; C6-N7-C8-C9 85°; N4 on C5 axial; C8 on N7 equatorial", "delta_e_kcal_per_mol": 0.07}
{"conformer": "4", "shape": "C1-C2-N4-C5 -167°; C2-N4-C5-C6 -54°; C6-N7-C8-C9 -153°; N4 on C5 equatorial; C8 on N7 equatorial", "delta_e_kcal_per_mol": 3.54}
{"conformer": "5", "shape": "C1-C2-N4-C5 -13°; C2-N4-C5-C6 169°; C6-N7-C8-C9 -72°; N4 on C5 axial; C8 on N7 equatorial", "delta_e_kcal_per_mol": 4.30}